Enthalpies of homolysis, computed (gas phase, 298.15 K, ±0.02 eV)

NC(=O)c1cccc2cc(C(=O)O)[nH]c12

| bond | radicals formed | enthalpy of homolysis (eV) |
| --- | --- | --- |
| C-N | amino radical ([NH2]) + O=[C]c1cccc2cc(C(=O)O)[nH]c12 | 4.304 |
| C-C | N[C]=O + O=C(O)c1cc2ccc[c]c2[nH]1 | 4.580 |
| C-C | NC(=O)c1cccc2c[c][nH]c12 + O=[C]O | 4.949 |
| C-O | NC(=O)c1cccc2cc([C]=O)[nH]c12 + hydroxyl radical ([OH]) | 4.763 |
| N-H | [NH]C(=O)c1cccc2cc(C(=O)O)[nH]c12 + hydrogen atom ([H]) | 4.805 |
| C-H | NC(=O)c1[c]ccc2cc(C(=O)O)[nH]c12 + hydrogen atom ([H]) | 4.819 |
| C-H | NC(=O)c1c[c]cc2cc(C(=O)O)[nH]c12 + hydrogen atom ([H]) | 4.920 |
| C-H | NC(=O)c1cc[c]c2cc(C(=O)O)[nH]c12 + hydrogen atom ([H]) | 4.917 |
| C-H | NC(=O)c1cccc2[c]c(C(=O)O)[nH]c12 + hydrogen atom ([H]) | 5.243 |
| O-H | NC(=O)c1cccc2cc(C([O])=O)[nH]c12 + hydrogen atom ([H]) | 4.813 |
| N-H | NC(=O)c1cccc2c1[N]C(C(=O)O)=C2 + hydrogen atom ([H]) | 4.167 |

CS(=O)(=O)c1ccc(CN)nn1

| bond | radicals formed | enthalpy of homolysis (eV) |
| --- | --- | --- |
| C-S | methyl radical ([CH3]) + NCc1ccc([S](=O)=O)nn1 | 3.212 |
| C-S | C[S](=O)=O + NCc1cc[c]nn1 | 3.341 |
| C-C | CS(=O)(=O)c1cc[c]nn1 + [CH2]N | 4.144 |
| C-N | [CH2]c1ccc(S(C)(=O)=O)nn1 + amino radical ([NH2]) | 3.291 |
| C-H | [CH2]S(=O)(=O)c1ccc(CN)nn1 + hydrogen atom ([H]) | 4.546 |
| C-H | CS(=O)(=O)c1[c]cc(CN)nn1 + hydrogen atom ([H]) | 4.942 |
| C-H | CS(=O)(=O)c1c[c]c(CN)nn1 + hydrogen atom ([H]) | 4.874 |
| C-H | CS(=O)(=O)c1ccc([CH]N)nn1 + hydrogen atom ([H]) | 3.265 |
| N-H | CS(=O)(=O)c1ccc(C[NH])nn1 + hydrogen atom ([H]) | 4.331 |

c1cc(C2CCCO2)ccn1

| bond | radicals formed | enthalpy of homolysis (eV) |
| --- | --- | --- |
| C-C | [c]1ccncc1 + [CH]1CCCO1 | 4.250 |
| C-H | [c]1cc(C2CCCO2)ccn1 + hydrogen atom ([H]) | 4.646 |
| C-H | [c]1cnccc1C1CCCO1 + hydrogen atom ([H]) | 4.902 |
| C-H | c1cc([C]2CCCO2)ccn1 + hydrogen atom ([H]) | 3.461 |
| C-H | [CH]1CCOC1c1ccncc1 + hydrogen atom ([H]) | 4.280 |
| C-H | [CH]1COC(c2ccncc2)C1 + hydrogen atom ([H]) | 4.261 |
| C-H | [CH]1CCC(c2ccncc2)O1 + hydrogen atom ([H]) | 4.072 |

CCC(N)CS

| bond | radicals formed | enthalpy of homolysis (eV) |
| --- | --- | --- |
| C-C | methyl radical ([CH3]) + [CH2]C(N)CS | 3.886 |
| C-C | ethyl radical ([CH2]C) + N[CH]CS | 3.500 |
| C-N | CC[CH]CS + amino radical ([NH2]) | 3.711 |
| C-C | CC[CH]N + [CH2]S | 3.379 |
| C-S | [CH2]C(N)CC + sulfanyl radical ([SH]) | 3.296 |
| C-H | [CH2]CC(N)CS + hydrogen atom ([H]) | 4.368 |
| C-H | C[CH]C(N)CS + hydrogen atom ([H]) | 4.282 |
| C-H | CC[C](N)CS + hydrogen atom ([H]) | 3.915 |
| N-H | CCC([NH])CS + hydrogen atom ([H]) | 4.370 |
| C-H | CCC(N)[CH]S + hydrogen atom ([H]) | 4.031 |
| S-H | CCC(N)C[S] + hydrogen atom ([H]) | 3.761 |

CCCNC(=O)OCCC

| bond | radicals formed | enthalpy of homolysis (eV) |
| --- | --- | --- |
| C-C | methyl radical ([CH3]) + [CH2]CNC(=O)OCCC | 3.921 |
| C-C | ethyl radical ([CH2]C) + [CH2]NC(=O)OCCC | 3.605 |
| C-N | [CH2]CC + CCCOC([NH])=O | 4.171 |
| C-N | CCC[NH] + CCCO[C]=O | 4.391 |
| C-O | CCCN[C]=O + CCC[O] | 4.300 |
| C-O | CCCNC([O])=O + [CH2]CC | 3.874 |
| C-C | [CH2]OC(=O)NCCC + ethyl radical ([CH2]C) | 3.851 |
| C-C | [CH2]COC(=O)NCCC + methyl radical ([CH3]) | 3.934 |
| C-H | [CH2]CCNC(=O)OCCC + hydrogen atom ([H]) | 4.398 |
| C-H | C[CH]CNC(=O)OCCC + hydrogen atom ([H]) | 4.313 |
| C-H | CC[CH]NC(=O)OCCC + hydrogen atom ([H]) | 4.082 |
| N-H | CCC[N]C(=O)OCCC + hydrogen atom ([H]) | 4.642 |
| C-H | CC[CH]OC(=O)NCCC + hydrogen atom ([H]) | 4.247 |
| C-H | C[CH]COC(=O)NCCC + hydrogen atom ([H]) | 4.312 |
| C-H | [CH2]CCOC(=O)NCCC + hydrogen atom ([H]) | 4.414 |

C=CCCC(=O)C=CC(C)(C)C

| bond | radicals formed | enthalpy of homolysis (eV) |
| --- | --- | --- |
| C-C | vinyl radical ([CH]=C) + [CH2]CC(=O)C=CC(C)(C)C | 4.347 |
| C-C | allyl radical ([CH2]C=C) + [CH2]C(=O)C=CC(C)(C)C | 3.003 |
| C-C | [CH2]CC=C + CC(C)(C)C=C[C]=O | 3.625 |
| C-C | C=CCC[C]=O + [CH]=CC(C)(C)C | 4.183 |
| C-C | [CH]=CC(=O)CCC=C + tert-butyl radical (C[C](C)C) | 4.290 |
| C-C | C=CCCC(=O)C=C[C](C)C + methyl radical ([CH3]) | 3.037 |
| C-H | [CH]=CCCC(=O)C=CC(C)(C)C + hydrogen atom ([H]) | 4.802 |
| C-H | C=[C]CCC(=O)C=CC(C)(C)C + hydrogen atom ([H]) | 4.670 |
| C-H | C=C[CH]CC(=O)C=CC(C)(C)C + hydrogen atom ([H]) | 3.702 |
| C-H | C=CC[CH]C(=O)C=CC(C)(C)C + hydrogen atom ([H]) | 3.973 |
| C-H | C=CCCC(=O)[C]=CC(C)(C)C + hydrogen atom ([H]) | 4.795 |
| C-H | C=CCCC(=O)C=[C]C(C)(C)C + hydrogen atom ([H]) | 4.650 |
| C-H | [CH2]C(C)(C)C=CC(=O)CCC=C + hydrogen atom ([H]) | 4.435 |

CC(CS)[N+](=O)[O-]

| bond | radicals formed | enthalpy of homolysis (eV) |
| --- | --- | --- |
| C-C | methyl radical ([CH3]) + O=[N+]([O-])[CH]CS | 3.788 |
| C-C | C[CH][N+](=O)[O-] + [CH2]S | 3.486 |
| C-S | [CH2]C(C)[N+](=O)[O-] + sulfanyl radical ([SH]) | 3.288 |
| C-H | [CH2]C(CS)[N+](=O)[O-] + hydrogen atom ([H]) | 4.468 |
| C-H | C[C](CS)[N+](=O)[O-] + hydrogen atom ([H]) | 4.014 |
| C-H | CC([CH]S)[N+](=O)[O-] + hydrogen atom ([H]) | 4.061 |
| S-H | CC(C[S])[N+](=O)[O-] + hydrogen atom ([H]) | 3.819 |
| C-N | C[CH]CS + O=[N+][O-] | 2.647 |

C=CCC=CS(C)(=O)=O

| bond | radicals formed | enthalpy of homolysis (eV) |
| --- | --- | --- |
| C-C | vinyl radical ([CH]=C) + [CH2]C=CS(C)(=O)=O | 3.751 |
| C-C | allyl radical ([CH2]C=C) + [CH]=CS(C)(=O)=O | 3.801 |
| C-S | [CH]=CCC=C + C[S](=O)=O | 3.564 |
| C-S | C=CCC=C[S](=O)=O + methyl radical ([CH3]) | 3.120 |
| C-H | [CH]=CCC=CS(C)(=O)=O + hydrogen atom ([H]) | 4.854 |
| C-H | C=[C]CC=CS(C)(=O)=O + hydrogen atom ([H]) | 4.704 |
| C-H | C=C[CH]C=CS(C)(=O)=O + hydrogen atom ([H]) | 3.283 |
| C-H | C=CC[C]=CS(C)(=O)=O + hydrogen atom ([H]) | 4.676 |
| C-H | C=CCC=[C]S(C)(=O)=O + hydrogen atom ([H]) | 4.857 |
| C-H | [CH2]S(=O)(=O)C=CCC=C + hydrogen atom ([H]) | 4.521 |